## Computed reaction energies (isolated molecules, 298.15 K, ±3 kJ/mol)

reaction: type | reaction enthalpy (kJ/mol) | Gibbs energy of reaction (kJ/mol)
CC(C)c1cc(C2CC2)n[nH]1 + hydrogen ([H][H]) -> CC(C)c1cc(C(C)C)[nH]n1: opening of the three-membered ring with hydrogen | -154 | -121
CC(C)c1cc(C2CC2)n[nH]1 + nitric acid (O[N+](=O)[O-]) -> CC(C)c1[nH]nc(C2CC2)c1[N+](=O)[O-] + water (O): nitration of the aromatic ring with nitric acid | -126 | -118
CC(C)c1cc(C2CC2)n[nH]1 + chlorine (ClCl) -> CC(C)c1[nH]nc(C2CC2)c1Cl + hydrogen chloride (Cl): chlorination of the aromatic ring | -116 | -114
CC(C)c1cc(C2CC2)n[nH]1 + chlorine (ClCl) -> CC(CCl)c1cc(C2CC2)n[nH]1 + hydrogen chloride (Cl): chlorination of a saturated carbon | -120 | -117
CC(C)c1cc(C2CC2)n[nH]1 + hydrogen ([H][H]) -> CCCc1cc(C(C)C)[nH]n1: opening of the three-membered ring with hydrogen | -149 | -117
CC(C)c1cc(C2CC2)n[nH]1 + methane (C) -> ethane (CC) + CCc1cc(C2CC2)n[nH]1: exchange of groups with methane | 18 | 12
CC(C)c1cc(C2CC2)n[nH]1 + chlorine (ClCl) -> CC(C)(Cl)c1cc(C2CC2)n[nH]1 + hydrogen chloride (Cl): chlorination of a saturated carbon | -134 | -130
CC(C)c1cc(C=O)[nH]n1 + methanol (CO) -> COC(O)c1cc(C(C)C)n[nH]1: addition of methanol to the carbonyl group | -36 | 17
CC(C)c1cc(C=O)[nH]n1 + hydrogen peroxide (OO) -> CC(C)c1cc(C(=O)O)[nH]n1 + water (O): oxidation of the C(=O)-H group with hydrogen peroxide | -364 | -358
CC(C)c1cc(C=O)[nH]n1 + hydroxylamine (NO) -> CC(C)c1cc(C=NO)[nH]n1 + water (O): oxime formation | -58 | -51
CC(C)c1cc(C=O)[nH]n1 + chlorine (ClCl) -> CC(C)(Cl)c1cc(C=O)[nH]n1 + hydrogen chloride (Cl): chlorination of a saturated carbon | -132 | -127
CC(C)c1cc(C=O)[nH]n1 + methane (C) -> ethane (CC) + CCc1cc(C=O)[nH]n1: exchange of groups with methane | 18 | 13
CC(C)c1cc(C=O)[nH]n1 + nitric acid (O[N+](=O)[O-]) -> CC(C)c1n[nH]c(C=O)c1[N+](=O)[O-] + water (O): nitration of the aromatic ring with nitric acid | -109 | -101
CC(C)c1cc(C=O)[nH]n1 + methylamine (CN) -> CN=Cc1cc(C(C)C)n[nH]1 + water (O): imine formation with methylamine | -26 | -21
CC(C)c1cc(C=O)[nH]n1 + chlorine (ClCl) -> CC(CCl)c1cc(C=O)[nH]n1 + hydrogen chloride (Cl): chlorination of a saturated carbon | -120 | -117
CC(C)c1cc(C=O)n[nH]1 + water (O) -> CC(C)c1cc(C(O)O)n[nH]1: hydration of the carbonyl group | -15 | 32
CC(C)c1cc(C=O)n[nH]1 + nitric acid (O[N+](=O)[O-]) -> CC(C)c1[nH]nc(C=O)c1[N+](=O)[O-] + water (O): nitration of the aromatic ring with nitric acid | -96 | -90
CC(C)c1cc(C=O)n[nH]1 + chlorine (ClCl) -> CC(CCl)c1cc(C=O)n[nH]1 + hydrogen chloride (Cl): chlorination of a saturated carbon | -122 | -118
CC(C)c1cc(C=O)n[nH]1 + hydrogen cyanide (C#N) -> CC(C)c1cc(C(O)C#N)n[nH]1: addition of hydrogen cyanide to the carbonyl group | -43 | 3
CC(C)c1cc(C=O)n[nH]1 + chlorine (ClCl) -> CC(C)(Cl)c1cc(C=O)n[nH]1 + hydrogen chloride (Cl): chlorination of a saturated carbon | -133 | -128
CC(C)c1cc(C=O)n[nH]1 + hydrogen ([H][H]) -> CC(C)c1cc(CO)n[nH]1: hydrogenation of the C=O bond | -62 | -28
CC(C)c1cc(C=O)n[nH]1 + hydroxylamine (NO) -> CC(C)c1cc(C=NO)n[nH]1 + water (O): oxime formation | -54 | -49
CC(C)c1cc(CN)n[nH]1 + nitric acid (O[N+](=O)[O-]) -> CC(C)c1[nH]nc(CN)c1[N+](=O)[O-] + water (O): nitration of the aromatic ring with nitric acid | -129 | -121
CC(C)c1cc(CN)n[nH]1 + chlorine (ClCl) -> CC(CCl)c1cc(CN)n[nH]1 + hydrogen chloride (Cl): chlorination of a saturated carbon | -121 | -117
CC(C)c1cc(CN)n[nH]1 + chlorine (ClCl) -> CC(C)c1[nH]nc(CN)c1Cl + hydrogen chloride (Cl): chlorination of the aromatic ring | -116 | -114
CC(C)c1cc(CN)n[nH]1 + methane (C) -> ethane (CC) + CCc1cc(CN)n[nH]1: exchange of groups with methane | 18 | 12
CC(C)c1cc(CN)n[nH]1 + chlorine (ClCl) -> CC(C)c1cc(C(N)Cl)n[nH]1 + hydrogen chloride (Cl): chlorination of a saturated carbon | -144 | -141
CC(C)c1cc(N)n[nH]1 + chlorine (ClCl) -> CC(CCl)c1cc(N)n[nH]1 + hydrogen chloride (Cl): chlorination of a saturated carbon | -120 | -117
CC(C)c1cc(N)n[nH]1 + nitric acid (O[N+](=O)[O-]) -> CC(C)c1[nH]nc(N)c1[N+](=O)[O-] + water (O): nitration of the aromatic ring with nitric acid | -142 | -132
CC(C)c1cc(N)n[nH]1 + chlorine (ClCl) -> CC(C)c1[nH]nc(N)c1Cl + hydrogen chloride (Cl): chlorination of the aromatic ring | -116 | -114
CC(C)c1cc(N)n[nH]1 + chlorine (ClCl) -> CC(C)(Cl)c1cc(N)n[nH]1 + hydrogen chloride (Cl): chlorination of a saturated carbon | -134 | -130
CC(C)c1cc(N)n[nH]1 + methane (C) -> ethane (CC) + CCc1cc(N)n[nH]1: exchange of groups with methane | 17 | 12
CC(C)c1cc(O)[nH]n1 + methane (C) -> ethane (CC) + CCc1cc(O)[nH]n1: exchange of groups with methane | 17 | 13
CC(C)c1cc(O)[nH]n1 + chlorine (ClCl) -> CC(C)(Cl)c1cc(O)[nH]n1 + hydrogen chloride (Cl): chlorination of a saturated carbon | -134 | -130
CC(C)c1cc(O)[nH]n1 + chlorine (ClCl) -> CC(C)c1n[nH]c(O)c1Cl + hydrogen chloride (Cl): chlorination of the aromatic ring | -115 | -112
CC(C)c1cc(O)[nH]n1 + nitric acid (O[N+](=O)[O-]) -> CC(C)c1n[nH]c(O)c1[N+](=O)[O-] + water (O): nitration of the aromatic ring with nitric acid | -151 | -140
CC(C)c1cc(O)[nH]n1 + methane (C) -> propane (CCC) + Cc1cc(O)[nH]n1: exchange of groups with methane | 16 | 8
CC(C)c1cc(O)[nH]n1 + chlorine (ClCl) -> CC(CCl)c1cc(O)[nH]n1 + hydrogen chloride (Cl): chlorination of a saturated carbon | -121 | -119